Proton affinities of CNC12CCCC1(S(N)(=O)=O)CC2, calculated (isolated molecules, 298.15 K, machine-learned potential, ±0.6 kcal/mol)

| ion formed | atom | proton affinity (kcal/mol) |
| --- | --- | --- |
| C[NH2+]C12CCCC1(S(N)(=O)=O)CC2 | N | 232.6 |